Distorted molecules: calculated positions (Å) and forces (eV/Å, ±0.009); atoms in the order of the SMILES, hydrogens last

C=C(Cl)/C=C/Cl:

Energy above the relaxed shape: 4.921 eV

atom x y z Fx Fy Fz
C1 -0.784 -0.362 1.544 -5.800 -0.872 3.727
C2 0.232 0.083 0.848 -13.517 -6.944 -8.400
Cl3 1.352 0.779 1.381 12.807 7.318 5.340
C4 -0.093 -0.041 -0.704 -5.124 -2.173 3.570
C5 0.859 0.306 -1.437 -7.796 -4.560 -8.299
Cl6 0.655 -0.018 -3.296 0.357 0.586 1.951
H7 -1.929 -0.636 1.261 3.325 0.292 -0.500
H8 -0.911 -0.225 2.670 1.150 -0.170 -1.366
H9 -1.227 -0.494 -1.146 3.875 1.365 1.731
H10 1.639 0.701 -1.286 10.721 5.159 2.247

C=C[C@@H](NC(C)=O)OC(=O)CCCO:

Energy above the relaxed shape: 0.389 eV

atom x y z Fx Fy Fz
C1 -0.101 0.058 3.888 0.376 -0.201 -3.095
C2 0.148 -0.657 2.748 -0.113 3.713 1.194
C3 0.391 0.067 1.445 -1.230 -1.681 -0.249
N4 1.588 -0.352 0.826 0.477 -1.469 1.058
C5 2.111 0.286 -0.226 0.290 1.457 -0.963
C6 3.414 -0.275 -0.782 -2.121 0.144 -1.612
O7 1.563 1.295 -0.686 0.602 -0.933 0.248
O8 -0.689 -0.298 0.507 0.185 0.387 0.781
C9 -1.681 0.624 0.416 0.486 0.164 -0.649
O10 -1.769 1.615 1.094 0.101 -0.351 0.230
C11 -2.596 0.292 -0.713 -1.142 0.488 -0.356
C12 -2.115 -0.587 -1.847 0.652 -1.233 -0.240
C13 -0.764 -0.175 -2.456 -0.248 0.315 0.733
O14 -0.664 1.225 -2.548 -0.330 0.355 -0.375
H15 -0.275 -0.427 4.785 -0.315 -0.847 1.602
H16 -0.207 1.138 3.859 0.198 -0.156 -0.043
H17 0.150 -1.692 2.742 0.094 -1.916 -0.036
H18 0.367 1.114 1.519 -0.017 1.286 0.341
H19 2.003 -1.210 1.183 -0.048 0.512 -0.388
H20 3.131 -0.864 -1.691 0.302 0.522 0.599
H21 4.030 0.545 -1.090 0.382 0.273 -0.050
H22 3.878 -0.935 -0.120 0.896 -0.829 1.084
H23 -2.956 1.250 -1.127 0.339 -0.315 0.288
H24 -3.488 -0.161 -0.277 -0.025 -0.078 0.104
H25 -2.898 -0.595 -2.620 0.234 0.072 0.215
H26 -1.972 -1.649 -1.525 -0.338 0.745 -0.106
H27 -0.670 -0.570 -3.449 0.007 -0.402 -0.527
H28 0.041 -0.582 -1.840 -0.063 0.066 -0.100
H29 0.031 1.547 -1.979 0.368 -0.086 0.310

C=CCOC(C)=O:

Energy above the relaxed shape: 0.447 eV

atom x y z Fx Fy Fz
C1 2.737 -0.651 0.493 -0.026 0.006 -0.003
C2 1.515 -0.170 0.713 -0.016 -0.041 0.006
C3 0.846 0.786 -0.217 0.172 0.111 0.067
O4 -0.364 0.228 -0.771 -0.600 0.158 0.740
C5 -1.441 0.283 0.033 0.415 2.156 4.811
C6 -2.638 -0.330 -0.630 0.066 0.139 0.378
O7 -1.422 0.805 1.251 -0.028 -2.532 -5.951
H8 3.211 -1.324 1.192 0.003 0.004 0.003
H9 3.296 -0.376 -0.391 0.014 0.003 -0.018
H10 0.960 -0.447 1.599 -0.010 0.018 0.000
H11 1.475 0.996 -1.077 -0.005 -0.021 -0.022
H12 0.593 1.715 0.294 -0.032 -0.046 -0.010
H13 -2.486 -1.405 -0.715 0.029 0.010 0.016
H14 -3.520 -0.133 -0.031 -0.017 -0.007 -0.003
H15 -2.758 0.069 -1.633 0.035 0.041 -0.015